## Bond lengths and angles, computed (isolated molecules, atoms numbered as in the SMILES, hydrogens last)

### COc1nncc(C(F)F)c1N(C)C

bond: length (Å)
C1-O2: 1.431
O2-C3: 1.341
C3:N4: 1.316
N4:N5: 1.342
N5:C6: 1.318
C6:C7: 1.403
C7-C8: 1.498
C8-F9: 1.357
C8-F10: 1.364
C7:C11: 1.376
C11-N12: 1.413
N12-C13: 1.459
N12-C14: 1.461
C11:C3: 1.420

angle: value (degrees)
C1-O2-C3: 116.2
O2-C3-N4: 118.7
O2-C3-C11: 117.0
N4-C3-C11: 124.2
C3-N4-N5: 120.3
N4-N5-C6: 118.8
N5-C6-C7: 123.4
C6-C7-C8: 121.3
C6-C7-C11: 118.7
C8-C7-C11: 120.0
C7-C8-F9: 110.4
C7-C8-F10: 110.1
F9-C8-F10: 106.7
C7-C11-N12: 120.1

### COc1nncc(/N=C(/B(O)O/C=C/[Si](C)(C)C)c2ncsn2)n1

bond: length (Å)
C1-O2: 1.429
O2-C3: 1.331
C3:N4: 1.323
N4:N5: 1.344
N5:C6: 1.312
C6:C7: 1.411
C7-N8: 1.391
N8=C9: 1.280
C9-B10: 1.598
B10-O11: 1.350
B10-O12: 1.355
O12-C13: 1.376
C13=C14: 1.332
C14-Si15: 1.857
Si15-C16: 1.868
Si15-C17: 1.868
Si15-C18: 1.869
C9-C19: 1.490
C19:N20: 1.366
N20:C21: 1.305
C21:S22: 1.706
S22:N23: 1.642
C7:N24: 1.313
N24:C3: 1.343
N23:C19: 1.321

angle: value (degrees)
C1-O2-C3: 116.3
O2-C3-N4: 118.8
O2-C3-N24: 113.5
N4-C3-N24: 127.7
C3-N4-N5: 117.4
N4-N5-C6: 118.9
N5-C6-C7: 120.9
C6-C7-N8: 119.6
C6-C7-N24: 121.2
N8-C7-N24: 119.0
C7-N8-C9: 122.9
N8-C9-B10: 118.0
N8-C9-C19: 122.6
B10-C9-C19: 119.4

### COc1nncc(/N=C\n2ccc(Br)n2)c1[C@](O)(Cl)S(N)(=O)=O

bond: length (Å)
C1-O2: 1.436
O2-C3: 1.349
C3:N4: 1.313
N4:N5: 1.341
N5:C6: 1.309
C6:C7: 1.418
C7-N8: 1.382
N8=C9: 1.266
C9-N10: 1.391
N10:C11: 1.370
C11:C12: 1.364
C12:C13: 1.417
C13-Br14: 1.860
C13:N15: 1.312
C7:C16: 1.388
C16-C17: 1.520
C17-O18: 1.378
C17-Cl19: 1.778
C17-S20: 1.847
S20-N21: 1.621
S20=O22: 1.425
S20=O23: 1.427
C16:C3: 1.422
N15:N10: 1.367

angle: value (degrees)
C1-O2-C3: 117.3
O2-C3-N4: 116.4
O2-C3-C16: 117.8
N4-C3-C16: 125.8
C3-N4-N5: 119.6
N4-N5-C6: 118.8
N5-C6-C7: 124.5
C6-C7-N8: 117.0
C6-C7-C16: 117.5
N8-C7-C16: 125.2
C7-N8-C9: 125.1
N8-C9-N10: 129.3
C9-N10-C11: 132.3
C9-N10-N15: 115.8

### COc1nncc(NC(=O)N[C@H]2CCC[C@@H](C)C2)n1

bond: length (Å)
C1-O2: 1.432
O2-C3: 1.329
C3:N4: 1.320
N4:N5: 1.348
N5:C6: 1.307
C6:C7: 1.422
C7-N8: 1.360
N8-C9: 1.418
C9=O10: 1.217
C9-N11: 1.341
N11-C12: 1.461
C12-C13: 1.529
C13-C14: 1.523
C14-C15: 1.526
C15-C16: 1.532
C16-C17: 1.528
C16-C18: 1.536
C7:N19: 1.317
N19:C3: 1.343
C18-C12: 1.528

angle: value (degrees)
C1-O2-C3: 116.4
O2-C3-N4: 119.1
O2-C3-N19: 113.1
N4-C3-N19: 127.8
C3-N4-N5: 116.9
N4-N5-C6: 119.3
N5-C6-C7: 121.4
C6-C7-N8: 119.1
C6-C7-N19: 119.7
N8-C7-N19: 121.1
C7-N8-C9: 131.4
N8-C9-O10: 117.5
N8-C9-N11: 116.6
O10-C9-N11: 125.8

### COc1nncc(Nc2ccc[nH]2)c1O[C@H]1CC[C@@H]2NCCC[C@H]21

bond: length (Å)
C1-O2: 1.430
O2-C3: 1.344
C3:N4: 1.320
N4:N5: 1.340
N5:C6: 1.318
C6:C7: 1.409
C7-N8: 1.381
N8-C9: 1.403
C9:C10: 1.374
C10:C11: 1.421
C11:C12: 1.374
C12:N13: 1.367
C7:C14: 1.380
C14-O15: 1.361
O15-C16: 1.449
C16-C17: 1.539
C17-C18: 1.552
C18-C19: 1.525
C19-N20: 1.452
N20-C21: 1.465
C21-C22: 1.525
C22-C23: 1.531
C23-C24: 1.516
C14:C3: 1.405
C24-C16: 1.516
N13:C9: 1.371
C24-C19: 1.524

angle: value (degrees)
C1-O2-C3: 115.9
O2-C3-N4: 119.1
O2-C3-C14: 116.9
N4-C3-C14: 123.9
C3-N4-N5: 119.4
N4-N5-C6: 119.8
N5-C6-C7: 123.5
C6-C7-N8: 123.2
C6-C7-C14: 116.8
N8-C7-C14: 120.0
C7-N8-C9: 121.2
N8-C9-C10: 131.9
N8-C9-N13: 120.1
C10-C9-N13: 108.0